Calculated tautomers (gas phase, 298.15 K, ±0.6 kcal/mol)

tautomer A: tautomer B; ΔH (A to B) (kcal/mol); ΔG (A to B) (kcal/mol); B at equilibrium (%)
OC=CSSCOC(F)(F)F: O=CCSSCOC(F)(F)F; -4.2; -4.7; >99
C=C(O)Nc1cccc(OCCO)c1: CC(=O)Nc1cccc(OCCO)c1; -24.2; -24.9; >99
CC(O)=Nc1cccc(OCCO)c1: CC(=O)Nc1cccc(OCCO)c1; -9.8; -10.4; >99
CC(C)(C)Oc1nc(C=O)c2n[nH]c(CN)nc1-2: CC(C)(C)Oc1[nH]c(C=O)c2nnc(CN)nc12; -4.8; -4.5; >99
CC(C)(C)OC1=NC(=CO)c2nnc(CN)nc21: CC(C)(C)Oc1[nH]c(C=O)c2nnc(CN)nc12; 3.2; 3.0; <1
CC(C)(C)OC1=NC(C=O)c2nnc(CN)nc21: CC(C)(C)Oc1[nH]c(C=O)c2nnc(CN)nc12; -2.9; -2.1; 97
CC(C)(C)Oc1nc(C=O)c2nnc(CN)[nH]c1-2: CC(C)(C)Oc1[nH]c(C=O)c2nnc(CN)nc12; -11.7; -11.4; >99
COC(=C[N+](=O)[O-])NCC=C(C)O: COC(C[N+](=O)[O-])=NCCC(C)=O; -13.1; -13.5; >99
COC(C=[N+]([O-])O)=NCCC(C)=O: COC(C[N+](=O)[O-])=NCCC(C)=O; -12.0; -12.0; >99
C=C(O)CCNC(=C=[N+]([O-])O)OC: COC(C[N+](=O)[O-])=NCCC(C)=O; -56.6; -56.5; >99
C=C(O)CCN=C(C=[N+]([O-])O)OC: COC(C[N+](=O)[O-])=NCCC(C)=O; -24.2; -25.2; >99
C=CCC=NOC(=C)O: C=CCC=NOC(C)=O; -22.2; -22.5; >99
O=S(=O)(c1nc[nH]n1)c1nnco1: O=S(=O)(c1nnc[nH]1)c1nnco1; 3.9; 3.9; <1
O=S(=O)(c1ncn[nH]1)c1nnco1: O=S(=O)(c1nnc[nH]1)c1nnco1; 5.0; 4.9; <1